**Bond strengths of FC(F)(F)c1csc(Cl)n1 (calculated, gas phase, 298.15 K, ±0.02 eV)**

| bond | radicals formed | bond dissociation enthalpy (eV) |
| --- | --- | --- |
| C-F | fluorine atom, [F] + F[C](F)c1csc(Cl)n1 | 5.205 |
| C-H | FC(F)(F)c1[c]sc(Cl)n1 + hydrogen atom, [H] | 5.202 |
| C-C | F[C](F)F + Clc1n[c]cs1 | 4.796 |
| C-Cl | FC(F)(F)c1cs[c]n1 + chlorine atom, [Cl] | 4.051 |